# Calculated effects of one substituent (isolated molecules, 298.15 K, ±2 kJ/mol)

## Bond dissociation enthalpy

substituent	molecule	product	bond dissociation enthalpy (kJ/mol)
H	CNS(=O)(=O)c1cccc(C#N)c1	CNS(=O)(=O)c1[c]c(C#N)ccc1 + [H]	482.4
carbamoyl	N#Cc1cccc(S(=O)(=O)NCC(N)=O)c1	N#Cc1[c]c(S(=O)(=O)NCC(N)=O)ccc1 + [H]	482.9
tert-butyl	CC(C)(C)CNS(=O)(=O)c1cccc(C#N)c1	CC(C)(C)CNS(=O)(=O)c1[c]c(C#N)ccc1 + [H]	484.3
methylthio	CSCNS(=O)(=O)c1cccc(C#N)c1	CSCNS(=O)(=O)c1[c]c(C#N)ccc1 + [H]	484.8
vinyl	C=CCNS(=O)(=O)c1cccc(C#N)c1	C=CCNS(=O)(=O)c1[c]c(C#N)ccc1 + [H]	485.0
methylsulfonyl	CS(=O)(=O)CNS(=O)(=O)c1cccc(C#N)c1	CS(=O)(=O)CNS(=O)(=O)c1[c]c(C#N)ccc1 + [H]	485.4
ethynyl	C#CCNS(=O)(=O)c1cccc(C#N)c1	C#CCNS(=O)(=O)c1[c]c(C#N)ccc1 + [H]	485.4
mercapto	N#Cc1cccc(S(=O)(=O)NCS)c1	N#Cc1[c]c(S(=O)(=O)NCS)ccc1 + [H]	485.7

substituent	molecule	product	bond dissociation enthalpy (kJ/mol)
fluoro	O=C(COS(=O)(=O)O)OCF	O=[C]COS(=O)(=O)O + [O]CF	405.9
nitro	O=C(COS(=O)(=O)O)OC[N+](=O)[O-]	O=[C]COS(=O)(=O)O + [O]C[N+](=O)[O-]	419.3
cyano	N#CCOC(=O)COS(=O)(=O)O	N#CC[O] + O=[C]COS(=O)(=O)O	426.0
methylsulfonyl	CS(=O)(=O)COC(=O)COS(=O)(=O)O	CS(=O)(=O)C[O] + O=[C]COS(=O)(=O)O	433.0
H	COC(=O)COS(=O)(=O)O	C[O] + O=[C]COS(=O)(=O)O	436.6
phenyl	O=C(COS(=O)(=O)O)OCc1ccccc1	O=[C]COS(=O)(=O)O + [O]Cc1ccccc1	436.7
benzyl	O=C(COS(=O)(=O)O)OCCc1ccccc1	O=[C]COS(=O)(=O)O + [O]CCc1ccccc1	437.2
methyl	CCOC(=O)COS(=O)(=O)O	CC[O] + O=[C]COS(=O)(=O)O	438.0

## Deprotonation enthalpy

substituent	molecule	product	deprotonation enthalpy (kJ/mol)
nitro	O=C(CCF)OC(=O)C[N+](=O)[O-]	O=C([CH-][N+](=O)[O-])OC(=O)CCF	1337.5
carbamoyl	NC(=O)CC(=O)OC(=O)CCF	NC(=O)[CH-]C(=O)OC(=O)CCF	1374.8
silyl	O=C(C[SiH3])OC(=O)CCF	O=C([CH-][SiH3])OC(=O)CCF	1417.3
hydroxymethyl	O=C(CCO)OC(=O)CCF	O=C([CH-]CO)OC(=O)CCF	1439.3
benzyl	O=C(CCF)OC(=O)CCc1ccccc1	O=C([CH-]Cc1ccccc1)OC(=O)CCF	1455.7
H	CC(=O)OC(=O)CCF	[CH2-]C(=O)OC(=O)CCF	1461.6
methyl	CCC(=O)OC(=O)CCF	C[CH-]C(=O)OC(=O)CCF	1464.7